Calculated heats of reaction (isolated molecules, 298.15 K, from a machine-learned potential, ±2 kJ/mol):

{"reaction": "CS(=O)(=O)C=CO + Cl -> CS(=O)(=O)CC(O)Cl", "type": "addition of hydrogen chloride to the C=C bond", "reaction_enthalpy_kj_per_mol": -46}
{"reaction": "CS(=O)(=O)C=CO + BrBr -> CS(=O)(=O)C(Br)C(O)Br", "type": "addition of bromine to the C=C bond", "reaction_enthalpy_kj_per_mol": -75}
{"reaction": "CS(=O)(=O)C=CO + [H][H] -> CS(=O)(=O)CCO", "type": "hydrogenation of the C=C bond", "reaction_enthalpy_kj_per_mol": -94}
{"reaction": "CS(=O)(=O)C=CO + O -> CS(=O)(=O)CC(O)O", "type": "addition of water to the C=C bond", "reaction_enthalpy_kj_per_mol": -56}
{"reaction": "CS(=O)(=O)C=CON=O + O -> CS(=O)(=O)C(O)CON=O", "type": "addition of water to the C=C bond", "reaction_enthalpy_kj_per_mol": -40}
{"reaction": "CS(=O)(=O)C=CON=O + Br -> CS(=O)(=O)CC(Br)ON=O", "type": "addition of hydrogen bromide to the C=C bond", "reaction_enthalpy_kj_per_mol": -69}
{"reaction": "CS(=O)(=O)C=CON=O + BrBr -> CS(=O)(=O)C(Br)C(Br)ON=O", "type": "addition of bromine to the C=C bond", "reaction_enthalpy_kj_per_mol": -89}
{"reaction": "CS(=O)(=O)C=CON=O + O -> CS(=O)(=O)CC(O)ON=O", "type": "addition of water to the C=C bond", "reaction_enthalpy_kj_per_mol": -78}
{"reaction": "CS(=O)(=O)C=COO + Cl -> CS(=O)(=O)C(Cl)COO", "type": "addition of hydrogen chloride to the C=C bond", "reaction_enthalpy_kj_per_mol": -40}
{"reaction": "CS(=O)(=O)C=COO + Br -> CS(=O)(=O)C(Br)COO", "type": "addition of hydrogen bromide to the C=C bond", "reaction_enthalpy_kj_per_mol": -52}
{"reaction": "CS(=O)(=O)C=COO + CSC -> CS(=O)(=O)C=CO + CS(C)=O", "type": "oxidation of dimethyl sulfide by the hydroperoxide", "reaction_enthalpy_kj_per_mol": -219}
{"reaction": "CS(=O)(=O)C=COO + O -> CS(=O)(=O)CC(O)OO", "type": "addition of water to the C=C bond", "reaction_enthalpy_kj_per_mol": -72}
{"reaction": "CS(=O)(=O)C=CS + Cl -> CS(=O)(=O)CC(S)Cl", "type": "addition of hydrogen chloride to the C=C bond", "reaction_enthalpy_kj_per_mol": -49}
{"reaction": "CS(=O)(=O)C=CS + O -> CS(=O)(=O)C(O)CS", "type": "addition of water to the C=C bond", "reaction_enthalpy_kj_per_mol": -53}
{"reaction": "CS(=O)(=O)C=CS + [H][H] -> CS(=O)(=O)CCS", "type": "hydrogenation of the C=C bond", "reaction_enthalpy_kj_per_mol": -123}
{"reaction": "CS(=O)(=O)C=CS + Br -> CS(=O)(=O)CC(S)Br", "type": "addition of hydrogen bromide to the C=C bond", "reaction_enthalpy_kj_per_mol": -55}
{"reaction": "CS(=O)(=O)C=Cc1ccc(C#N)cc1 + O -> CS(=O)(=O)CC(O)c1ccc(C#N)cc1", "type": "addition of water to the C=C bond", "reaction_enthalpy_kj_per_mol": -49}
{"reaction": "CS(=O)(=O)C=Cc1ccc(C#N)cc1 + ClCl -> CS(=O)(=O)C=Cc1ccc(C#N)c(Cl)c1 + Cl", "type": "chlorination of the aromatic ring", "reaction_enthalpy_kj_per_mol": -112}
{"reaction": "CS(=O)(=O)C=Cc1ccc(C#N)cc1 + O -> CS(=O)(=O)C=Cc1ccc(C(N)=O)cc1", "type": "addition of water to the C≡N bond", "reaction_enthalpy_kj_per_mol": -76}
{"reaction": "CS(=O)(=O)C=Cc1ccc(C#N)cc1 + Cl -> CS(=O)(=O)CC(Cl)c1ccc(C#N)cc1", "type": "addition of hydrogen chloride to the C=C bond", "reaction_enthalpy_kj_per_mol": -55}
{"reaction": "CS(=O)(=O)OC=CN + BrBr -> CS(=O)(=O)OC(Br)C(N)Br", "type": "addition of bromine to the C=C bond", "reaction_enthalpy_kj_per_mol": -110}
{"reaction": "CS(=O)(=O)OC=CN + C=CC=C -> CS(=O)(=O)OC1CC=CCC1N", "type": "Diels-Alder reaction with 1,3-butadiene", "reaction_enthalpy_kj_per_mol": -168}
{"reaction": "CS(=O)(=O)OC=CN + Cl -> CS(=O)(=O)OC(Cl)CN", "type": "addition of hydrogen chloride to the C=C bond", "reaction_enthalpy_kj_per_mol": -41}
{"reaction": "CS(=O)(=O)OC=CN + Cl -> CS(=O)(=O)OCC(N)Cl", "type": "addition of hydrogen chloride to the C=C bond", "reaction_enthalpy_kj_per_mol": -58}
{"reaction": "CS(=O)C=CC(=O)O + C -> C=CS(C)=O + CC(=O)O", "type": "exchange of groups with methane", "reaction_enthalpy_kj_per_mol": 14}
{"reaction": "CS(=O)C=CC(=O)O + O -> CS(=O)C(O)CC(=O)O", "type": "addition of water to the C=C bond", "reaction_enthalpy_kj_per_mol": -61}
{"reaction": "CS(=O)C=CC(=O)O + C=CC=C -> CS(=O)C1CC=CCC1C(=O)O", "type": "Diels-Alder reaction with 1,3-butadiene", "reaction_enthalpy_kj_per_mol": -174}
{"reaction": "CS(=O)C=CC(=O)O + Br -> CS(=O)C(Br)CC(=O)O", "type": "addition of hydrogen bromide to the C=C bond", "reaction_enthalpy_kj_per_mol": -68}
{"reaction": "CS(=O)C=CC1CC1 + O -> CS(=O)CC(O)C1CC1", "type": "addition of water to the C=C bond", "reaction_enthalpy_kj_per_mol": -51}
{"reaction": "CS(=O)C=CC1CC1 + Br -> CS(=O)CC(Br)C1CC1", "type": "addition of hydrogen bromide to the C=C bond", "reaction_enthalpy_kj_per_mol": -71}
{"reaction": "CS(=O)C=CC1CC1 + [H][H] -> CS(=O)CCC1CC1", "type": "hydrogenation of the C=C bond", "reaction_enthalpy_kj_per_mol": -118}
{"reaction": "CS(=O)C=CC1CC1 + C=CC=C -> CS(=O)C1CC=CCC1C1CC1", "type": "Diels-Alder reaction with 1,3-butadiene", "reaction_enthalpy_kj_per_mol": -164}